**Calculated enthalpies of homolysis (isolated molecules, 298.15 K, some bonds left out, from a machine-learned potential, ±0.6 kcal/mol)**

COC(=O)C1(NO)CC1

bond  radicals formed                              enthalpy of homolysis (kcal/mol)
C-H   COC(=O)C1(NO)[CH]C1 + hydrogen atom, [H]     110.7
C-O   methoxy radical, C[O] + O=[C]C1(NO)CC1       100.4
C-H   [CH2]OC(=O)C1(NO)CC1 + hydrogen atom, [H]    99.8
C-C   CO[C]=O + ON[C]1CC1                          98.8
C-O   methyl radical, [CH3] + [O]C(=O)C1(NO)CC1    88.2
N-H   COC(=O)C1([N]O)CC1 + hydrogen atom, [H]      84.3
C-N   COC(=O)[C]1CC1 + [NH]O                       79.7
O-H   COC(=O)C1(N[O])CC1 + hydrogen atom, [H]      75.3
N-O   COC(=O)C1([NH])CC1 + hydroxyl radical, [OH]  58.2

COC(=O)C1(S(=O)(=O)NC2CCC([Si](C)(C)C)C2)CCCN1

bond  radicals formed                                                          enthalpy of homolysis (kcal/mol)
N-H   COC(=O)C1(S(=O)(=O)[N]C2CCC([Si](C)(C)C)C2)CCCN1 + hydrogen atom, [H]    101.7
C-H   [CH2][Si](C)(C)C1CCC(NS(=O)(=O)C2(C(=O)OC)CCCN2)C1 + hydrogen atom, [H]  101.2
C-O   methoxy radical, C[O] + C[Si](C)(C)C1CCC(NS(=O)(=O)C2([C]=O)CCCN2)C1     101.1
C-H   [CH2]OC(=O)C1(S(=O)(=O)NC2CCC([Si](C)(C)C)C2)CCCN1 + hydrogen atom, [H]  100.6
C-H   COC(=O)C1(S(=O)(=O)NC2CCC([Si](C)(C)C)C2)C[CH]CN1 + hydrogen atom, [H]   99.5
C-H   COC(=O)C1(S(=O)(=O)NC2[CH]CC([Si](C)(C)C)C2)CCCN1 + hydrogen atom, [H]   98.5
C-H   COC(=O)C1(S(=O)(=O)NC2CCC([Si](C)(C)C)C2)[CH]CCN1 + hydrogen atom, [H]   97.5
C-H   COC(=O)C1(S(=O)(=O)NC2[CH]C([Si](C)(C)C)CC2)CCCN1 + hydrogen atom, [H]   95.6
C-H   COC(=O)C1(S(=O)(=O)NC2C[CH]C([Si](C)(C)C)C2)CCCN1 + hydrogen atom, [H]   95.3
N-H   COC(=O)C1(S(=O)(=O)NC2CCC([Si](C)(C)C)C2)CCC[N]1 + hydrogen atom, [H]    94.8
C-H   COC(=O)C1(S(=O)(=O)NC2CCC([Si](C)(C)C)C2)CC[CH]N1 + hydrogen atom, [H]   94.0
C-Si  COC(=O)C1(S(=O)(=O)NC2CCC([Si](C)C)C2)CCCN1 + methyl radical, [CH3]      93.1
C-H   COC(=O)C1(S(=O)(=O)N[C]2CCC([Si](C)(C)C)C2)CCCN1 + hydrogen atom, [H]    92.8
C-H   COC(=O)C1(S(=O)(=O)NC2CC[C]([Si](C)(C)C)C2)CCCN1 + hydrogen atom, [H]    92.4
C-N   COC(=O)C1(S([NH])(=O)=O)CCCN1 + C[Si](C)(C)C1C[CH]CC1                    89.9
C-Si  COC(=O)C1(S(=O)(=O)NC2C[CH]CC2)CCCN1 + C[Si](C)C                         87.0
C-C   CO[C]=O + C[Si](C)(C)C1CCC(NS(=O)(=O)[C]2CCCN2)C1                        80.8
C-S   COC(=O)[C]1CCCN1 + C[Si](C)(C)C1CCC(N[S](=O)=O)C1                        52.6